**Calculated vibrations (isolated molecules, harmonic)**

**O=C(/C=C/CO)OCOc1ccccc1, C11H12O4**

Frequencies (harmonic, cm-1): 23, 36, 49, 63, 93, 120, 159, 196, 205, 238, 268, 273, 329, 378, 420, 469, 513, 546, 586, 614, 640, 698, 703, 748, 767, 798, 837, 853, 907, 938, 941, 980, 997, 998, 1016, 1034, 1046, 1051, 1100, 1108, 1140, 1170, 1171, 1187, 1197, 1219, 1270, 1270, 1316, 1320, 1342, 1356, 1362, 1450, 1460, 1492, 1505, 1512, 1535, 1640, 1652, 1719, 1795, 2995, 3025, 3086, 3174, 3176, 3184, 3192, 3206, 3213, 3222, 3231, 3868
Zero-point energy: 134.9 kcal/mol
Entropy at 298.15 K (vibrations below 60 cm^-1 counted as 60): 505.4 J/(mol K)
Rotational constants (GHz): 1.090, 0.256, 0.227

**N#Cc1ncc(S(N)(=O)=O)nc1Cc1nc(O)co1, C9H7N5O4S**

Frequencies (harmonic, cm-1): 17, 24, 31, 58, 68, 115, 143, 145, 194, 216, 231, 266, 281, 298, 305, 323, 353, 397, 421, 438, 456, 472, 501, 529, 551, 576, 619, 633, 639, 649, 684, 691, 723, 751, 774, 835, 905, 950, 960, 978, 1003, 1030, 1077, 1115, 1131, 1176, 1181, 1192, 1229, 1242, 1259, 1273, 1302, 1384, 1410, 1428, 1438, 1460, 1477, 1581, 1585, 1592, 1610, 1706, 2286, 3057, 3120, 3223, 3324, 3557, 3681, 3833
Zero-point energy: 108.9 kcal/mol
Entropy at 298.15 K (vibrations below 60 cm^-1 counted as 60): 555.8 J/(mol K)
Rotational constants (GHz): 0.607, 0.201, 0.178

**C=C(C)CC(=O)N(C)CS, C7H13NOS**

Frequencies (harmonic, cm-1): 36, 50, 85, 89, 127, 160, 179, 203, 296, 330, 358, 375, 403, 416, 475, 501, 603, 687, 704, 711, 791, 815, 852, 912, 949, 978, 996, 1048, 1052, 1070, 1138, 1155, 1198, 1249, 1294, 1315, 1322, 1340, 1421, 1445, 1452, 1455, 1476, 1486, 1495, 1496, 1498, 1537, 1699, 1712, 2701, 3030, 3031, 3061, 3093, 3094, 3096, 3115, 3132, 3141, 3174, 3191, 3230
Zero-point energy: 120.8 kcal/mol
Entropy at 298.15 K (vibrations below 60 cm^-1 counted as 60): 456.0 J/(mol K)
Rotational constants (GHz): 1.724, 0.708, 0.686

**c1ccc(CCOCCc2ccccc2)cc1, C16H18O**

Frequencies (harmonic, cm-1): 18, 19, 33, 58, 64, 128, 153, 168, 177, 260, 283, 324, 358, 410, 412, 440, 447, 497, 513, 583, 588, 628, 629, 710, 712, 761, 766, 782, 786, 831, 857, 860, 907, 927, 934, 981, 986, 988, 1003, 1005, 1006, 1020, 1022, 1050, 1050, 1052, 1063, 1098, 1107, 1117, 1170, 1171, 1172, 1198, 1200, 1216, 1231, 1232, 1246, 1270, 1286, 1333, 1334, 1358, 1362, 1375, 1377, 1390, 1444, 1479, 1481, 1487, 1490, 1512, 1528, 1533, 1535, 1630, 1633, 1653, 1655, 2974, 2982, 3012, 3017, 3047, 3048, 3095, 3098, 3164, 3164, 3172, 3178, 3183, 3189, 3192, 3201, 3204, 3208
Zero-point energy: 188.2 kcal/mol
Entropy at 298.15 K (vibrations below 60 cm^-1 counted as 60): 519.3 J/(mol K)
Rotational constants (GHz): 0.626, 0.380, 0.269